## Computed interaction energies of c1cnc[nH]1 and C1CCOC1, H···O (isolated molecules, molecules kept rigid in the shapes that they have in contact, zero with the same shapes far apart, machine-learned potential, ±0.1 kcal/mol)

distance (Å)  energy (kcal/mol)
1.46          -2.6
1.66          -7.2
1.86          -8.2
2.06          -7.7
2.26          -6.7
2.56          -5.1
2.86          -3.9
3.36          -2.5
3.86          -1.6
4.86          -0.8
5.86          -0.5
7.86          -0.2